## Bond lengths and angles (computed, isolated molecules, atoms numbered as in the SMILES, hydrogens last)

### O=C[C@@H](O)[C@@H](O)C(=O)O

| bond | length (Å) |
| --- | --- |
| O1=C2 | 1.209 |
| C2-C3 | 1.512 |
| C3-O4 | 1.407 |
| C3-C5 | 1.535 |
| C5-O6 | 1.396 |
| C5-C7 | 1.527 |
| C7=O8 | 1.203 |
| C7-O9 | 1.327 |
| C2-H10 | 1.095 |
| C3-H11 | 1.094 |
| O4-H12 | 0.970 |
| C5-H13 | 1.097 |
| O6-H14 | 0.969 |
| O9-H15 | 0.974 |

| angle | value (degrees) |
| --- | --- |
| O1-C2-C3 | 119.9 |
| C2-C3-O4 | 109.4 |
| C2-C3-C5 | 109.3 |
| O4-C3-C5 | 110.2 |
| C3-C5-O6 | 109.1 |
| C3-C5-C7 | 112.0 |
| O6-C5-C7 | 109.6 |
| C5-C7-O8 | 120.1 |
| C5-C7-O9 | 117.1 |
| O8-C7-O9 | 122.8 |

### O=C[C@@H](O)[C@H](O)C(=O)O

| bond | length (Å) |
| --- | --- |
| O1=C2 | 1.209 |
| C2-C3 | 1.512 |
| C3-O4 | 1.410 |
| C3-C5 | 1.532 |
| C5-O6 | 1.397 |
| C5-C7 | 1.526 |
| C7=O8 | 1.203 |
| C7-O9 | 1.329 |
| C2-H10 | 1.096 |
| C3-H11 | 1.096 |
| O4-H12 | 0.970 |
| C5-H13 | 1.096 |
| O6-H14 | 0.968 |
| O9-H15 | 0.974 |

| angle | value (degrees) |
| --- | --- |
| O1-C2-C3 | 120.1 |
| C2-C3-O4 | 109.7 |
| C2-C3-C5 | 112.7 |
| O4-C3-C5 | 109.6 |
| C3-C5-O6 | 108.6 |
| C3-C5-C7 | 113.1 |
| O6-C5-C7 | 110.0 |
| C5-C7-O8 | 120.7 |
| C5-C7-O9 | 116.3 |
| O8-C7-O9 | 122.9 |

### C#CCCCC(C)=O

| bond | length (Å) |
| --- | --- |
| C1#C2 | 1.206 |
| C2-C3 | 1.462 |
| C3-C4 | 1.532 |
| C4-C5 | 1.519 |
| C5-C6 | 1.514 |
| C6-C7 | 1.506 |
| C6=O8 | 1.212 |
| C1-H9 | 1.061 |
| C3-H10 | 1.090 |
| C3-H11 | 1.090 |
| C4-H12 | 1.090 |
| C4-H13 | 1.089 |
| C5-H14 | 1.094 |
| C5-H15 | 1.093 |
| C7-H16 | 1.090 |
| C7-H17 | 1.085 |
| C7-H18 | 1.091 |

| angle | value (degrees) |
| --- | --- |
| C1-C2-C3 | 178.4 |
| C2-C3-C4 | 112.6 |
| C3-C4-C5 | 113.0 |
| C4-C5-C6 | 113.9 |
| C5-C6-C7 | 116.2 |
| C5-C6-O8 | 122.0 |
| C7-C6-O8 | 121.8 |